Calculated vibrations (gas phase, harmonic):

C/C=C\N(C)CC, C6H13N:

Frequencies (harmonic, cm-1): 62, 119, 163, 200, 222, 226, 237, 347, 359, 445, 496, 648, 747, 811, 841, 941, 959, 982, 1059, 1077, 1094, 1115, 1127, 1168, 1228, 1268, 1292, 1340, 1394, 1400, 1422, 1438, 1465, 1495, 1497, 1498, 1500, 1506, 1515, 1521, 1710, 2933, 2966, 3027, 3045, 3074, 3083, 3090, 3102, 3123, 3123, 3129, 3142, 3178
Zero-point energy: 114.3 kcal/mol
Entropy at 298.15 K (vibrations below 60 cm^-1 counted as 60): 381.7 J/(mol K)
Rotational constants (GHz): 4.088, 1.685, 1.384

C=C[C@@H](N/C=C/C=O)[C@@H]1CO1, C8H11NO2:

Frequencies (harmonic, cm-1): 54, 85, 96, 112, 152, 175, 201, 226, 277, 304, 412, 426, 490, 565, 589, 605, 682, 733, 827, 836, 882, 905, 954, 976, 1000, 1010, 1023, 1027, 1040, 1104, 1160, 1164, 1176, 1189, 1254, 1282, 1295, 1321, 1327, 1354, 1385, 1429, 1443, 1447, 1530, 1536, 1688, 1699, 1736, 2889, 2978, 3124, 3150, 3154, 3162, 3163, 3215, 3222, 3252, 3571
Zero-point energy: 113.0 kcal/mol
Entropy at 298.15 K (vibrations below 60 cm^-1 counted as 60): 439.3 J/(mol K)
Rotational constants (GHz): 2.338, 0.540, 0.477

C=C[C@@H](N/C=C\C=O)[C@@H]1CO1, C8H11NO2:

Frequencies (harmonic, cm-1): 39, 58, 75, 108, 120, 208, 247, 258, 331, 362, 411, 423, 469, 549, 590, 676, 756, 807, 831, 859, 882, 954, 977, 987, 1005, 1016, 1019, 1026, 1035, 1056, 1109, 1156, 1170, 1177, 1227, 1271, 1304, 1312, 1336, 1342, 1407, 1420, 1448, 1462, 1516, 1533, 1631, 1695, 1703, 2973, 3012, 3119, 3125, 3154, 3164, 3183, 3218, 3229, 3248, 3421
Zero-point energy: 113.2 kcal/mol
Entropy at 298.15 K (vibrations below 60 cm^-1 counted as 60): 438.1 J/(mol K)
Rotational constants (GHz): 1.382, 0.878, 0.659